Effects of one substituent, calculated (gas phase, 298.15 K, machine-learned potential, ±2 kJ/mol)

Bond dissociation enthalpy

| substituent | molecule | product | bond dissociation enthalpy (kJ/mol) |
| --- | --- | --- | --- |
| tert-butyl | COC(=O)C1CCN(C(C)(C)C)C(=O)C1 | COC(=O)C1C[CH]N(C(C)(C)C)C(=O)C1 + [H] | 378 |
| methyl | COC(=O)C1CCN(C)C(=O)C1 | COC(=O)C1C[CH]N(C)C(=O)C1 + [H] | 381 |
| amino | COC(=O)C1CCN(N)C(=O)C1 | COC(=O)C1C[CH]N(N)C(=O)C1 + [H] | 383 |
| bromo | COC(=O)C1CCN(Br)C(=O)C1 | COC(=O)C1C[CH]N(Br)C(=O)C1 + [H] | 388 |
| ethynyl | C#CN1CCC(C(=O)OC)CC1=O | C#CN1[CH]CC(C(=O)OC)CC1=O + [H] | 391 |
| formyl | COC(=O)C1CCN(C=O)C(=O)C1 | COC(=O)C1C[CH]N(C=O)C(=O)C1 + [H] | 392 |
| carbamoyl | COC(=O)C1CCN(C(N)=O)C(=O)C1 | COC(=O)C1C[CH]N(C(N)=O)C(=O)C1 + [H] | 394 |
| acetyl | COC(=O)C1CCN(C(C)=O)C(=O)C1 | COC(=O)C1C[CH]N(C(C)=O)C(=O)C1 + [H] | 394 |

Deprotonation enthalpy

| substituent | molecule | product | deprotonation enthalpy (kJ/mol) |
| --- | --- | --- | --- |
| hydroxymethyl | NC(CCO)CC(=O)O | NC([CH-]C(=O)O)CCO | 1494 |
| acetoxy | CC(=O)OCC(N)CC(=O)O | CC(=O)OCC(N)[CH-]C(=O)O | 1508 |
| amino | NCC(N)CC(=O)O | NCC(N)[CH-]C(=O)O | 1522 |
| ethynyl | C#CCC(N)CC(=O)O | C#CCC(N)[CH-]C(=O)O | 1523 |
| ethyl | CCCC(N)CC(=O)O | CCCC(N)[CH-]C(=O)O | 1528 |
| tert-butyl | CC(C)(C)CC(N)CC(=O)O | CC(C)(C)CC(N)[CH-]C(=O)O | 1528 |
| H | CC(N)CC(=O)O | CC(N)[CH-]C(=O)O | 1528 |
| cyclopropyl | NC(CC(=O)O)CC1CC1 | NC([CH-]C(=O)O)CC1CC1 | 1533 |

Proton affinity

| substituent | molecule | product | proton affinity (kJ/mol) |
| --- | --- | --- | --- |
| trifluoromethyl | O=C(NC[N+](=O)[O-])OCC(F)(F)F | O=[N+]([O-])CNC(=[OH+])OCC(F)(F)F | 800 |
| chloro | O=C(NC[N+](=O)[O-])OCCl | O=[N+]([O-])CNC(=[OH+])OCCl | 813 |
| methylsulfonyl | CS(=O)(=O)COC(=O)NC[N+](=O)[O-] | CS(=O)(=O)COC(=[OH+])NC[N+](=O)[O-] | 824 |
| H | COC(=O)NC[N+](=O)[O-] | COC(=[OH+])NC[N+](=O)[O-] | 826 |
| formyl | O=CCOC(=O)NC[N+](=O)[O-] | O=CCOC(=[OH+])NC[N+](=O)[O-] | 830 |
| isopropyl | CC(C)COC(=O)NC[N+](=O)[O-] | CC(C)COC(=[OH+])NC[N+](=O)[O-] | 839 |
| tert-butyl | CC(C)(C)COC(=O)NC[N+](=O)[O-] | CC(C)(C)COC(=[OH+])NC[N+](=O)[O-] | 841 |
| acetyl | CC(=O)COC(=O)NC[N+](=O)[O-] | CC(=O)COC(=[OH+])NC[N+](=O)[O-] | 853 |